Geometry and vibrations of O=C(O)C[C@@H]1C[C@H]1/C=C/Cc1ccccc1, C14H16O2 (calculated, gas phase, Å, at the energy minimum)

Vibrational wavenumbers, cm⁻¹: 12, 20, 29, 44, 55, 91, 111, 170, 191, 261, 283, 326, 337, 353, 409, 411, 481, 492, 521, 577, 605, 629, 638, 656, 711, 759, 786, 817, 842, 857, 860, 880, 919, 924, 936, 942, 988, 989, 995, 1004, 1018, 1050, 1064, 1087, 1098, 1103, 1113, 1130, 1158, 1172, 1176, 1198, 1201, 1226, 1230, 1260, 1292, 1303, 1327, 1338, 1352, 1359, 1367, 1406, 1457, 1463, 1480, 1489, 1512, 1532, 1633, 1652, 1719, 1819, 3032, 3046, 3077, 3087, 3129, 3137, 3145, 3148, 3169, 3171, 3174, 3185, 3194, 3206, 3235, 3773
Zero-point energy: 168.1 kcal/mol
Entropy at 298.15 K (vibrations below 60 cm^-1 counted as 60): 525.7 J/(mol K)
Rotational constants (GHz): 1.148, 0.191, 0.179

32
C14H16O2
O -1.7094 3.3593 1.7115
C -1.6724 3.0244 2.8654
O -2.0778 3.8321 3.8697
C -1.1986 1.6954 3.3898
C -0.6363 0.8177 2.3130
C 0.3842 -0.2267 2.6677
C 0.7993 0.9919 1.8917
C 1.1486 0.9199 0.4552
C 1.5305 -0.1814 -0.1926
C 1.8172 -0.2344 -1.6633
C 0.8682 -1.1547 -2.3957
C -0.5073 -0.9183 -2.3580
C -1.3894 -1.7543 -3.0303
C -0.9089 -2.8467 -3.7474
C 0.4574 -3.0937 -3.7870
C 1.3383 -2.2509 -3.1141
H -2.3776 4.6499 3.4539
H -2.0447 1.2245 3.8956
H -0.4550 1.8883 4.1655
H -1.3194 0.5655 1.5136
H 0.6957 -0.2927 3.7002
H 0.3370 -1.1703 2.1466
H 1.3395 1.7452 2.4543
H 1.0595 1.8503 -0.0982
H 1.6234 -1.1171 0.3495
H 1.7476 0.7733 -2.0786
H 2.8388 -0.5820 -1.8301
H -0.8840 -0.0742 -1.7941
H -2.4514 -1.5553 -2.9951
H -1.5949 -3.4988 -4.2692
H 0.8394 -3.9404 -4.3399
H 2.4027 -2.4455 -3.1497